Computed vibrations (gas phase, harmonic)

**O=C/C=C\C=C\Oc1ccccc1, C11H10O2**

Vibrational wavenumbers, cm⁻¹: 23, 45, 47, 123, 126, 173, 234, 252, 289, 399, 419, 420, 464, 504, 510, 624, 656, 679, 707, 787, 789, 818, 845, 858, 930, 953, 985, 1002, 1006, 1020, 1024, 1039, 1042, 1091, 1150, 1173, 1178, 1189, 1248, 1250, 1304, 1318, 1345, 1363, 1403, 1461, 1489, 1528, 1629, 1644, 1644, 1684, 1731, 2953, 3146, 3189, 3196, 3196, 3202, 3205, 3211, 3214, 3216
Zero-point energy: 474.6 kJ/mol
Entropy at 298.15 K (vibrations below 60 cm^-1 counted as 60): 454.6 J/(mol K)
Rotational constants (GHz): 1.220, 0.418, 0.349

**O=C/C=C\C=C/c1ccncc1, C10H9NO**

Vibrational wavenumbers, cm⁻¹: 35, 51, 86, 135, 149, 207, 245, 336, 376, 388, 443, 501, 541, 666, 684, 734, 767, 806, 810, 838, 869, 891, 952, 984, 1002, 1006, 1009, 1020, 1033, 1079, 1091, 1109, 1208, 1226, 1243, 1262, 1290, 1360, 1389, 1437, 1441, 1474, 1528, 1590, 1619, 1644, 1662, 1742, 2944, 3161, 3163, 3173, 3174, 3182, 3194, 3203, 3217
Zero-point energy: 432.9 kJ/mol
Entropy at 298.15 K (vibrations below 60 cm^-1 counted as 60): 429.6 J/(mol K)
Rotational constants (GHz): 2.972, 0.403, 0.370

**O=C/C=C\C=C\c1ccncc1, C10H9NO**

Vibrational wavenumbers, cm⁻¹: 29, 70, 72, 126, 144, 190, 266, 304, 344, 382, 412, 494, 538, 608, 676, 733, 762, 825, 825, 870, 877, 904, 951, 980, 992, 1005, 1007, 1021, 1034, 1090, 1108, 1126, 1217, 1241, 1259, 1266, 1299, 1336, 1366, 1429, 1443, 1461, 1530, 1596, 1625, 1643, 1667, 1740, 2947, 3142, 3146, 3172, 3177, 3182, 3192, 3204, 3225
Zero-point energy: 432.3 kJ/mol
Entropy at 298.15 K (vibrations below 60 cm^-1 counted as 60): 433.6 J/(mol K)
Rotational constants (GHz): 2.699, 0.390, 0.341

**O=[N+]([O-])/C=C/C=C/[C@@H]1CO1, C6H7NO3**

Vibrational wavenumbers, cm⁻¹: 44, 76, 83, 110, 208, 219, 269, 279, 407, 469, 501, 584, 713, 754, 829, 850, 866, 883, 957, 967, 990, 1020, 1096, 1140, 1163, 1174, 1198, 1233, 1276, 1296, 1308, 1328, 1386, 1435, 1528, 1583, 1670, 1707, 3112, 3146, 3160, 3166, 3194, 3210, 3252
Zero-point energy: 334.0 kJ/mol
Entropy at 298.15 K (vibrations below 60 cm^-1 counted as 60): 412.3 J/(mol K)
Rotational constants (GHz): 6.729, 0.383, 0.372

**O=[N+]([O-])/C=C/C=C\[C@@H]1CO1, C6H7NO3**

Vibrational wavenumbers, cm⁻¹: 41, 59, 78, 141, 175, 220, 299, 307, 384, 514, 526, 645, 712, 756, 798, 850, 855, 867, 948, 977, 992, 1015, 1060, 1097, 1160, 1167, 1191, 1245, 1270, 1283, 1322, 1376, 1386, 1470, 1527, 1582, 1658, 1701, 3112, 3163, 3170, 3184, 3210, 3212, 3251
Zero-point energy: 334.7 kJ/mol
Entropy at 298.15 K (vibrations below 60 cm^-1 counted as 60): 412.5 J/(mol K)
Rotational constants (GHz): 4.255, 0.468, 0.434

**O=[N+]([O-])/C=C\C=C/[C@@H]1CO1, C6H7NO3**

Vibrational wavenumbers, cm⁻¹: 32, 38, 64, 119, 193, 243, 325, 357, 365, 518, 546, 664, 704, 804, 812, 834, 852, 853, 929, 953, 979, 1022, 1048, 1093, 1159, 1160, 1180, 1251, 1282, 1295, 1350, 1382, 1407, 1463, 1526, 1582, 1649, 1694, 3112, 3162, 3173, 3185, 3210, 3249, 3258
Zero-point energy: 335.4 kJ/mol
Entropy at 298.15 K (vibrations below 60 cm^-1 counted as 60): 411.0 J/(mol K)
Rotational constants (GHz): 5.749, 0.464, 0.442